**Geometry and vibrations (computed, isolated molecules, Å, at the energy minimum)**

F[C@@H]1CCCC[C@@H](CC(F)(F)F)C1, C9H14F4

Frequencies (harmonic, cm-1): 35, 58, 106, 128, 160, 165, 240, 270, 277, 326, 359, 391, 423, 441, 465, 519, 545, 578, 669, 712, 742, 816, 839, 854, 865, 873, 923, 962, 979, 1026, 1049, 1064, 1079, 1095, 1127, 1143, 1172, 1195, 1208, 1236, 1256, 1286, 1293, 1297, 1324, 1345, 1367, 1373, 1382, 1398, 1402, 1411, 1415, 1422, 1434, 1475, 1480, 1487, 1494, 1504, 1513, 3022, 3026, 3031, 3034, 3040, 3057, 3057, 3068, 3074, 3080, 3082, 3086, 3093, 3115
Zero-point energy: 142.0 kcal/mol
Entropy at 298.15 K (vibrations below 60 cm^-1 counted as 60): 457.0 J/(mol K)
Rotational constants (GHz): 1.421, 0.438, 0.387

27
F[C@@H]1CCCC[C@@H](CC(F)(F)F)C1 C9H14F4
H -2.16 0.71 -0.83
H -0.88 -2.04 -0.69
H 1.69 2.17 0.13
C -2.08 -1.21 0.91
H 0.51 -0.05 -2.03
C 1.94 1.11 0.18
C -0.97 -0.69 1.80
C -1.50 -0.04 -1.28
C -0.19 0.53 1.31
H -0.89 1.35 1.13
C 0.68 0.25 0.08
H -2.58 -1.89 -1.04
H -0.04 1.52 -1.50
C 2.98 0.86 -0.89
H -1.39 -0.47 2.79
F -0.05 -1.72 2.01
H 0.45 0.84 2.14
H 2.44 0.93 1.13
H -1.81 -0.12 -2.32
H -2.92 -0.52 1.00
F 4.13 1.47 -0.58
H 1.00 -0.79 0.15
C -1.74 -1.38 -0.57
F 3.25 -0.44 -1.03
C -0.06 0.45 -1.25
F 2.61 1.32 -2.10
H -2.40 -2.16 1.34

COc1ncnnc1Br, C4H4BrN3O

Frequencies (harmonic, cm-1): 107, 130, 153, 189, 282, 291, 328, 430, 496, 607, 621, 713, 799, 891, 974, 1014, 1049, 1130, 1184, 1200, 1250, 1304, 1392, 1431, 1486, 1497, 1505, 1572, 1592, 3068, 3152, 3190, 3212
Zero-point energy: 54.7 kcal/mol
Entropy at 298.15 K (vibrations below 60 cm^-1 counted as 60): 379.8 J/(mol K)
Rotational constants (GHz): 1.675, 0.968, 0.616

13
COc1ncnnc1Br C4H4BrN3O
C 0.78 -1.65 -1.27
C 0.78 1.53 1.15
C -0.34 -0.03 -0.01
H 1.73 1.95 1.45
C -1.53 0.58 0.47
H 1.37 -2.01 -0.43
O -0.45 -1.08 -0.81
H 1.36 -0.91 -1.82
H 0.49 -2.47 -1.92
Br -3.21 -0.10 -0.01
N -1.49 1.62 1.26
N -0.29 2.12 1.62
N 0.82 0.45 0.33

FC(F)[C@]12CCCCC[C@H]1CCCCC2, C13H22F2

Frequencies (harmonic, cm-1): 63, 79, 106, 125, 154, 190, 213, 255, 261, 289, 306, 325, 333, 361, 372, 421, 460, 471, 511, 521, 530, 594, 668, 708, 764, 780, 815, 832, 835, 880, 896, 916, 932, 952, 964, 982, 998, 1024, 1053, 1068, 1079, 1100, 1108, 1122, 1130, 1137, 1154, 1165, 1177, 1215, 1228, 1243, 1256, 1264, 1284, 1290, 1315, 1319, 1339, 1342, 1368, 1370, 1378, 1387, 1390, 1393, 1398, 1401, 1402, 1406, 1416, 1420, 1438, 1486, 1488, 1490, 1493, 1495, 1498, 1506, 1510, 1511, 1517, 3011, 3014, 3024, 3025, 3026, 3028, 3031, 3036, 3038, 3041, 3048, 3060, 3061, 3066, 3070, 3073, 3074, 3079, 3086, 3091, 3093, 3121
Zero-point energy: 211.0 kcal/mol
Entropy at 298.15 K (vibrations below 60 cm^-1 counted as 60): 481.6 J/(mol K)
Rotational constants (GHz): 0.703, 0.592, 0.419

37
FC(F)[C@]12CCCCC[C@H]1CCCCC2 C13H22F2
H -2.40 0.76 1.75
H -1.65 2.17 2.45
C 1.72 -0.33 -2.13
H -3.33 1.46 -0.94
C -0.21 0.81 1.68
C 2.76 -0.92 -1.19
H -2.51 3.07 0.48
H -0.24 -1.40 -1.01
H -1.88 -1.40 1.47
H -2.06 -0.41 -1.91
C -0.81 -1.59 1.50
C 0.62 0.48 -1.45
H 1.64 -1.29 2.03
H 0.53 1.54 1.35
F -0.58 -2.79 0.89
C -0.35 -0.38 -0.63
H 3.44 -1.55 -1.77
H 1.24 -1.14 -2.69
F -0.48 -1.76 2.81
H 3.05 -2.21 0.48
C -2.24 1.44 -0.89
H 0.05 1.00 -2.23
H 0.03 0.58 2.72
C 2.21 -1.71 -0.01
H 1.55 -2.51 -0.35
C -1.58 1.48 1.61
C -1.82 -0.03 -0.91
C -1.78 2.27 0.32
H 1.06 1.27 -0.84
H 3.38 -0.10 -0.79
H -2.47 -0.59 -0.24
H -1.90 1.94 -1.80
C 1.53 -0.84 1.05
H 2.08 0.10 1.10
H 2.23 0.29 -2.87
C 0.03 -0.48 0.87
H -0.84 2.76 0.08

C1CC[C@@H]2CC[C@@H]3SCC[C@@H]3C[C@@H]2CC1, C14H24S

Frequencies (harmonic, cm-1): 61, 71, 116, 143, 171, 203, 241, 250, 273, 309, 322, 326, 341, 379, 429, 445, 474, 506, 522, 564, 574, 620, 703, 718, 744, 781, 826, 835, 849, 875, 883, 910, 932, 956, 965, 983, 984, 997, 1002, 1038, 1044, 1066, 1075, 1092, 1098, 1109, 1124, 1133, 1148, 1171, 1183, 1205, 1209, 1231, 1236, 1243, 1258, 1270, 1288, 1295, 1306, 1311, 1332, 1334, 1347, 1353, 1367, 1370, 1377, 1383, 1389, 1396, 1397, 1401, 1406, 1408, 1414, 1483, 1487, 1489, 1489, 1490, 1492, 1501, 1505, 1507, 1511, 2987, 3003, 3009, 3012, 3013, 3014, 3016, 3017, 3020, 3021, 3032, 3040, 3046, 3054, 3058, 3060, 3060, 3064, 3066, 3068, 3070, 3075, 3090, 3124
Zero-point energy: 226.0 kcal/mol
Entropy at 298.15 K (vibrations below 60 cm^-1 counted as 60): 477.9 J/(mol K)
Rotational constants (GHz): 1.145, 0.318, 0.285

39
C1CC[C@@H]2CC[C@@H]3SCC[C@@H]3C[C@@H]2CC1 C14H24S
H -0.62 -1.87 -0.87
H -2.23 -1.73 0.99
C 0.85 -0.46 -2.60
H 1.08 -0.01 -3.57
H 0.55 0.65 2.33
C -2.58 -0.07 2.29
C -0.67 -0.38 -2.41
C 0.17 1.41 1.65
S 1.42 -2.20 -2.69
H 1.19 -1.03 0.13
C -1.21 -0.98 -1.12
H 2.95 -2.30 -0.82
C 2.99 -1.88 -1.83
H -2.08 0.67 -0.11
C -1.68 -0.84 1.33
H 1.75 1.29 -1.76
H 3.80 -2.36 -2.37
H 3.84 -0.05 -1.04
C 1.30 0.03 -0.11
H -0.79 -1.22 1.84
H -0.07 1.63 -0.45
H -2.22 -1.35 -1.30
H -1.71 2.47 1.48
H 0.95 2.16 1.58
H -0.79 2.85 2.92
H 2.11 0.40 0.53
H -3.03 -0.78 3.00
C 1.74 0.22 -1.56
C -1.27 -0.04 0.08
H -1.23 0.58 3.83
H -1.12 -0.88 -3.27
C 0.01 0.79 0.25
H -3.40 0.35 1.71
H 3.50 -0.02 -2.77
C -1.09 2.03 2.26
H -0.96 0.67 -2.49
C 3.13 -0.36 -1.80
H -2.66 1.57 3.66
C -1.90 1.03 3.09